Calculated bonds broken and formed (gas phase, 298.15 K, bond dissociation enthalpies in kJ/mol, from a machine-learned potential, ±3 kJ/mol)

CC(=O)c1ccc2cc(C3CC3)oc2c1 + Cl (hydrogen chloride) -> ClC1CC1 (chlorocyclopropane) + CC(=O)c1ccc2ccoc2c1; broken C-C in CC(=O)c1ccc2cc(C3CC3)oc2c1 514, Cl-H in Cl (hydrogen chloride) 431; formed C-Cl in ClC1CC1 (chlorocyclopropane) 384, C-H in CC(=O)c1ccc2ccoc2c1 500; ΔH 945 - 884 = 61 kJ/mol